Bond strengths (computed, gas phase, 298.15 K, some bonds left out, machine-learned potential, ±0.02 eV)

CC(=O)CC(O)C(O)CBr:

bond	radicals formed	bond dissociation enthalpy (eV)
O-H	CC(=O)CC(O)C([O])CBr + [H] (hydrogen atom)	4.746
O-H	CC(=O)CC([O])C(O)CBr + [H] (hydrogen atom)	4.745
C-H	CC(=O)CC(O)C(O)[CH]Br + [H] (hydrogen atom)	4.391
C-O	CC(=O)C[CH]C(O)CBr + [OH] (hydroxyl radical)	4.239
C-H	[CH2]C(=O)CC(O)C(O)CBr + [H] (hydrogen atom)	4.210
C-O	CC(=O)CC(O)[CH]CBr + [OH] (hydroxyl radical)	4.139
C-H	CC(=O)C[C](O)C(O)CBr + [H] (hydrogen atom)	4.095
C-H	CC(=O)[CH]C(O)C(O)CBr + [H] (hydrogen atom)	4.078
C-H	CC(=O)CC(O)[C](O)CBr + [H] (hydrogen atom)	3.872
C-C	CC(=O)CC(O)[CH]O + [CH2]Br	3.788
C-C	C[C]=O (acetyl radical) + [CH2]C(O)C(O)CBr	3.779
C-C	[CH3] (methyl radical) + O=[C]CC(O)C(O)CBr	3.749
C-C	[CH2]C(C)=O + O[CH]C(O)CBr	3.610
C-C	CC(=O)C[CH]O + O[CH]CBr	3.536
C-Br	[CH2]C(O)C(O)CC(C)=O + [Br] (bromine atom)	3.111

CC(=O)CC(O)C(O)c1ccncc1:

bond	radicals formed	bond dissociation enthalpy (eV)
C-H	CC(=O)CC(O)C(O)c1[c]cncc1 + [H] (hydrogen atom)	4.922
O-H	CC(=O)CC([O])C(O)c1ccncc1 + [H] (hydrogen atom)	4.762
O-H	CC(=O)CC(O)C([O])c1ccncc1 + [H] (hydrogen atom)	4.713
C-H	CC(=O)CC(O)C(O)c1c[c]ncc1 + [H] (hydrogen atom)	4.653
C-C	CC(=O)CC(O)[CH]O + [c]1ccncc1	4.334
C-O	CC(=O)C[CH]C(O)c1ccncc1 + [OH] (hydroxyl radical)	4.246
C-H	[CH2]C(=O)CC(O)C(O)c1ccncc1 + [H] (hydrogen atom)	4.179
C-H	CC(=O)C[C](O)C(O)c1ccncc1 + [H] (hydrogen atom)	4.110
C-H	CC(=O)[CH]C(O)C(O)c1ccncc1 + [H] (hydrogen atom)	4.089
C-O	CC(=O)CC(O)[CH]c1ccncc1 + [OH] (hydroxyl radical)	3.896
C-C	C[C]=O (acetyl radical) + [CH2]C(O)C(O)c1ccncc1	3.796
C-C	[CH3] (methyl radical) + O=[C]CC(O)C(O)c1ccncc1	3.763
C-C	[CH2]C(C)=O + O[CH]C(O)c1ccncc1	3.717
C-H	CC(=O)CC(O)[C](O)c1ccncc1 + [H] (hydrogen atom)	3.609
C-C	CC(=O)C[CH]O + O[CH]c1ccncc1	3.221

CC(=O)CCC(O)C(C)O:

bond	radicals formed	bond dissociation enthalpy (eV)
O-H	CC(=O)CCC(O)C(C)[O] + [H] (hydrogen atom)	4.636
O-H	CC(=O)CCC([O])C(C)O + [H] (hydrogen atom)	4.571
C-H	[CH2]C(O)C(O)CCC(C)=O + [H] (hydrogen atom)	4.463
C-H	CC(=O)C[CH]C(O)C(C)O + [H] (hydrogen atom)	4.295
C-O	C[CH]C(O)CCC(C)=O + [OH] (hydroxyl radical)	4.249
C-H	[CH2]C(=O)CCC(O)C(C)O + [H] (hydrogen atom)	4.213
C-O	CC(=O)CC[CH]C(C)O + [OH] (hydroxyl radical)	4.206
C-H	CC(=O)CC[C](O)C(C)O + [H] (hydrogen atom)	4.093
C-H	C[C](O)C(O)CCC(C)=O + [H] (hydrogen atom)	4.062
C-H	CC(=O)[CH]CC(O)C(C)O + [H] (hydrogen atom)	3.974
C-C	[CH2]CC(C)=O + CC(O)[CH]O	3.891
C-C	CC(=O)CCC(O)[CH]O + [CH3] (methyl radical)	3.766
C-C	[CH2]C(C)=O + [CH2]C(O)C(C)O	3.765
C-C	[CH3] (methyl radical) + CC(O)C(O)CC[C]=O	3.747
C-C	C[C]=O (acetyl radical) + [CH2]CC(O)C(C)O	3.741
C-C	CC(=O)CC[CH]O + C[CH]O	3.615

CC(=O)CCC(O)C(O)C1CCC1:

bond	radicals formed	bond dissociation enthalpy (eV)
O-H	CC(=O)CCC(O)C([O])C1CCC1 + [H] (hydrogen atom)	4.675
O-H	CC(=O)CCC([O])C(O)C1CCC1 + [H] (hydrogen atom)	4.623
C-H	CC(=O)CCC(O)C(O)C1C[CH]C1 + [H] (hydrogen atom)	4.374
C-H	CC(=O)CCC(O)C(O)C1[CH]CC1 + [H] (hydrogen atom)	4.372
C-H	CC(=O)CCC(O)C(O)[C]1CCC1 + [H] (hydrogen atom)	4.304
C-O	CC(=O)CC[CH]C(O)C1CCC1 + [OH] (hydroxyl radical)	4.284
C-H	CC(=O)C[CH]C(O)C(O)C1CCC1 + [H] (hydrogen atom)	4.279
C-O	CC(=O)CCC(O)[CH]C1CCC1 + [OH] (hydroxyl radical)	4.252
C-H	[CH2]C(=O)CCC(O)C(O)C1CCC1 + [H] (hydrogen atom)	4.183
C-H	CC(=O)CC[C](O)C(O)C1CCC1 + [H] (hydrogen atom)	4.055
C-H	CC(=O)CCC(O)[C](O)C1CCC1 + [H] (hydrogen atom)	3.994
C-H	CC(=O)[CH]CC(O)C(O)C1CCC1 + [H] (hydrogen atom)	3.945
C-C	[CH2]CC(C)=O + O[CH]C(O)C1CCC1	3.828
C-C	CC(=O)CCC(O)[CH]O + [CH]1CCC1	3.788
C-C	[CH3] (methyl radical) + O=[C]CCC(O)C(O)C1CCC1	3.745
C-C	[CH2]C(C)=O + [CH2]C(O)C(O)C1CCC1	3.739
C-C	C[C]=O (acetyl radical) + [CH2]CC(O)C(O)C1CCC1	3.711
C-C	CC(=O)CC[CH]O + O[CH]C1CCC1	3.587

CC(=O)NC(O)C(O)CC#N:

bond	radicals formed	bond dissociation enthalpy (eV)
C-C	[CH2]C(O)C(O)NC(C)=O + [C]#N	5.250
O-H	CC(=O)NC([O])C(O)CC#N + [H] (hydrogen atom)	4.767
O-H	CC(=O)NC(O)C([O])CC#N + [H] (hydrogen atom)	4.762
N-H	CC(=O)[N]C(O)C(O)CC#N + [H] (hydrogen atom)	4.722
C-N	C[C]=O (acetyl radical) + N#CCC(O)C([NH])O	4.388
C-N	CC([NH])=O + N#CCC(O)[CH]O	4.336
C-O	CC(=O)NC(O)[CH]CC#N + [OH] (hydroxyl radical)	4.329
C-H	[CH2]C(=O)NC(O)C(O)CC#N + [H] (hydrogen atom)	4.294
C-O	CC(=O)N[CH]C(O)CC#N + [OH] (hydroxyl radical)	4.151
C-H	CC(=O)NC(O)C(O)[CH]C#N + [H] (hydrogen atom)	4.133
C-H	CC(=O)NC(O)[C](O)CC#N + [H] (hydrogen atom)	4.129
C-H	CC(=O)N[C](O)C(O)CC#N + [H] (hydrogen atom)	3.989
C-C	[CH3] (methyl radical) + N#CCC(O)C(O)N[C]=O	3.953
C-C	CC(=O)N[CH]O + N#CC[CH]O	3.711
C-C	CC(=O)NC(O)[CH]O + [CH2]C#N	3.546

CC(=O)NC(O)C(O)CF:

bond	radicals formed	bond dissociation enthalpy (eV)
C-F	[CH2]C(O)C(O)NC(C)=O + [F] (fluorine atom)	4.872
O-H	CC(=O)NC(O)C([O])CF + [H] (hydrogen atom)	4.744
O-H	CC(=O)NC([O])C(O)CF + [H] (hydrogen atom)	4.703
C-H	CC(=O)NC(O)C(O)[CH]F + [H] (hydrogen atom)	4.368
C-H	[CH2]C(=O)NC(O)C(O)CF + [H] (hydrogen atom)	4.279
C-N	CC([NH])=O + O[CH]C(O)CF	4.265
C-O	CC(=O)NC(O)[CH]CF + [OH] (hydroxyl radical)	4.257
C-N	C[C]=O (acetyl radical) + [NH]C(O)C(O)CF	4.256
C-O	CC(=O)N[CH]C(O)CF + [OH] (hydroxyl radical)	4.127
C-H	CC(=O)NC(O)[C](O)CF + [H] (hydrogen atom)	4.030
C-H	CC(=O)N[C](O)C(O)CF + [H] (hydrogen atom)	3.973
C-C	[CH3] (methyl radical) + O=[C]NC(O)C(O)CF	3.933
C-C	CC(=O)NC(O)[CH]O + [CH2]F	3.890
C-C	CC(=O)N[CH]O + O[CH]CF	3.620